## Conformers (calculated, isolated molecules, atoms numbered as in the SMILES, hydrogens last, from a machine-learned potential, ±0.1 kcal/mol)

### CCc1cccc(C[C@@H]2CC[C@]3(SC)CC[C@@H]23)c1

conformer  shape                                                                        ΔE (kcal/mol)
1          C1-C2-C3-C4 -100°; C6-C7-C8-C9 76°; C7-C8-C9-C10 175°; C11-C12-S13-C14 -80°  0.00
2          C1-C2-C3-C4 91°; C6-C7-C8-C9 -97°; C7-C8-C9-C10 177°; C11-C12-S13-C14 -79°   0.12
3          C1-C2-C3-C4 95°; C6-C7-C8-C9 82°; C7-C8-C9-C10 178°; C11-C12-S13-C14 -80°    0.15
4          C1-C2-C3-C4 -93°; C6-C7-C8-C9 -98°; C7-C8-C9-C10 177°; C11-C12-S13-C14 -80°  0.20
5          C1-C2-C3-C4 -91°; C6-C7-C8-C9 -97°; C7-C8-C9-C10 63°; C11-C12-S13-C14 -80°   0.68

### CCc1cccc(C[C@@H]2CC[C@]3(SC)CC[C@H]23)c1

conformer  shape                                                                         ΔE (kcal/mol)
1          C1-C2-C3-C4 -98°; C6-C7-C8-C9 76°; C7-C8-C9-C10 177°; C11-C12-S13-C14 176°    0.00
2          C1-C2-C3-C4 88°; C6-C7-C8-C9 -99°; C7-C8-C9-C10 179°; C11-C12-S13-C14 66°     0.12
3          C1-C2-C3-C4 86°; C6-C7-C8-C9 -101°; C7-C8-C9-C10 180°; C11-C12-S13-C14 67°    0.12
4          C1-C2-C3-C4 88°; C6-C7-C8-C9 74°; C7-C8-C9-C10 178°; C11-C12-S13-C14 177°     0.20
5          C1-C2-C3-C4 -87°; C6-C7-C8-C9 -101°; C7-C8-C9-C10 178°; C11-C12-S13-C14 179°  0.23

### CCc1cccc(CO)c1COC(F)(F)F

conformer  shape                                                                                              ΔE (kcal/mol)
1          C1-C2-C3-C4 -90°; C6-C7-C8-O9 108°; C7-C8-O9-H27 -55°; C7-C10-C11-O12 -92°; C10-C11-O12-C13 -175°  0.00
2          C1-C2-C3-C4 76°; C6-C7-C8-O9 114°; C7-C8-O9-H27 -55°; C7-C10-C11-O12 -120°; C10-C11-O12-C13 90°    0.46
3          C1-C2-C3-C4 -6°; C6-C7-C8-O9 -109°; C7-C8-O9-H27 55°; C7-C10-C11-O12 93°; C10-C11-O12-C13 175°     0.70
4          C1-C2-C3-C4 77°; C6-C7-C8-O9 113°; C7-C8-O9-H27 -179°; C7-C10-C11-O12 -120°; C10-C11-O12-C13 89°   1.41
5          C1-C2-C3-C4 -102°; C6-C7-C8-O9 -5°; C7-C8-O9-H27 175°; C7-C10-C11-O12 75°; C10-C11-O12-C13 -174°   1.55